**Calculated conformers (gas phase, atoms numbered as in the SMILES, hydrogens last, from a machine-learned potential, ±0.004 eV)**

COCCBC(C)=O

| conformer | shape | relative energy (eV) |
| --- | --- | --- |
| 1 | C1-O2-C3-C4 171°; O2-C3-C4-B5 -57°; C3-C4-B5-C6 4°; C4-B5-C6-C7 103° | 0.000 |
| 2 | C1-O2-C3-C4 -180°; O2-C3-C4-B5 -180°; C3-C4-B5-C6 -180°; C4-B5-C6-C7 -179° | 0.267 |
| 3 | C1-O2-C3-C4 180°; O2-C3-C4-B5 -180°; C3-C4-B5-C6 -180°; C4-B5-C6-C7 -2° | 0.283 |

C=C[C@H](CC(C)=O)C[C@H](C=C)C(=C)C

| conformer | shape | relative energy (eV) |
| --- | --- | --- |
| 1 | C1-C2-C3-C4 -117°; C2-C3-C4-C5 167°; C3-C4-C5-C6 171°; C2-C3-C8-C9 -65°; C3-C8-C9-C10 -63° | 0.000 |
| 2 | C1-C2-C3-C4 -109°; C2-C3-C4-C5 65°; C3-C4-C5-C6 -125°; C2-C3-C8-C9 -63°; C3-C8-C9-C10 -65° | 0.022 |
| 3 | C1-C2-C3-C4 9°; C2-C3-C4-C5 61°; C3-C4-C5-C6 46°; C2-C3-C8-C9 -170°; C3-C8-C9-C10 178° | 0.033 |
| 4 | C1-C2-C3-C4 -120°; C2-C3-C4-C5 168°; C3-C4-C5-C6 -84°; C2-C3-C8-C9 -74°; C3-C8-C9-C10 -72° | 0.052 |
| 5 | C1-C2-C3-C4 -113°; C2-C3-C4-C5 -65°; C3-C4-C5-C6 -179°; C2-C3-C8-C9 -179°; C3-C8-C9-C10 179° | 0.054 |

C=C[C@H](CC(C)=O)C[C@@H](C=C)C(=C)C

| conformer | shape | relative energy (eV) |
| --- | --- | --- |
| 1 | C1-C2-C3-C4 -125°; C2-C3-C4-C5 57°; C3-C4-C5-C6 55°; C2-C3-C8-C9 -62°; C3-C8-C9-C10 175° | 0.000 |
| 2 | C1-C2-C3-C4 -112°; C2-C3-C4-C5 -60°; C3-C4-C5-C6 174°; C2-C3-C8-C9 -65°; C3-C8-C9-C10 177° | 0.000 |
| 3 | C1-C2-C3-C4 14°; C2-C3-C4-C5 60°; C3-C4-C5-C6 45°; C2-C3-C8-C9 -59°; C3-C8-C9-C10 -179° | 0.016 |
| 4 | C1-C2-C3-C4 -111°; C2-C3-C4-C5 66°; C3-C4-C5-C6 -115°; C2-C3-C8-C9 -167°; C3-C8-C9-C10 66° | 0.031 |
| 5 | C1-C2-C3-C4 -124°; C2-C3-C4-C5 57°; C3-C4-C5-C6 55°; C2-C3-C8-C9 -168°; C3-C8-C9-C10 70° | 0.060 |